Conformers (computed, gas phase, atoms numbered as in the SMILES, hydrogens last, ±0.4 kJ/mol)

CC(=O)OC[C@H](N=O)C(F)(F)F:

conformer: shape | ΔE (kJ/mol)
1: C1-C2-O4-C5 -179°; C2-O4-C5-C6 179°; O4-C5-C6-N7 -69°; C5-C6-N7-O8 116°; C5-C6-C9-F10 174° | 0.00
2: C1-C2-O4-C5 -178°; C2-O4-C5-C6 73°; O4-C5-C6-N7 166°; C5-C6-N7-O8 89°; C5-C6-C9-F10 -75° | 2.05
3: C1-C2-O4-C5 -178°; C2-O4-C5-C6 -78°; O4-C5-C6-N7 -69°; C5-C6-N7-O8 -5°; C5-C6-C9-F10 -58° | 2.23
4: C1-C2-O4-C5 -180°; C2-O4-C5-C6 -178°; O4-C5-C6-N7 -175°; C5-C6-N7-O8 84°; C5-C6-C9-F10 -71° | 6.58
5: C1-C2-O4-C5 -180°; C2-O4-C5-C6 -180°; O4-C5-C6-N7 64°; C5-C6-N7-O8 -132°; C5-C6-C9-F10 -52° | 7.26

18
CC(=O)OC[C@H](N=O)C(F)(F)F conformer 1, 0.00 kJ/mol
C 2.61 -1.93 0.28
C 1.76 -1.03 -0.55
O 1.91 -0.77 -1.71
O 0.74 -0.51 0.18
C -0.13 0.35 -0.55
C -1.19 0.80 0.43
N -2.04 -0.40 0.76
O -1.95 -0.73 1.91
C -2.09 1.85 -0.17
F -3.10 2.14 0.65
F -2.62 1.46 -1.33
F -1.41 2.98 -0.39
H 3.02 -1.37 1.12
H 3.41 -2.33 -0.33
H 2.00 -2.73 0.69
H 0.42 1.21 -0.95
H -0.58 -0.19 -1.39
H -0.75 1.19 1.35

18
CC(=O)OC[C@H](N=O)C(F)(F)F conformer 2, 2.05 kJ/mol
C -0.43 2.86 -0.32
C -0.76 1.42 -0.50
O -1.11 0.88 -1.51
O -0.60 0.74 0.67
C -0.86 -0.65 0.60
C 0.23 -1.43 -0.13
N -0.03 -2.87 0.20
O -0.78 -3.38 -0.59
C 1.63 -1.10 0.36
F 2.03 0.09 -0.08
F 1.71 -1.10 1.69
F 2.50 -2.01 -0.10
H -0.69 3.41 -1.23
H -0.96 3.27 0.54
H 0.64 2.96 -0.13
H -0.92 -0.98 1.64
H -1.80 -0.84 0.10
H 0.18 -1.27 -1.20

18
CC(=O)OC[C@H](N=O)C(F)(F)F conformer 3, 2.23 kJ/mol
C -0.11 2.33 2.10
C -0.28 1.58 0.82
O -1.21 1.67 0.06
O 0.78 0.76 0.59
C 0.73 0.02 -0.63
C -0.21 -1.16 -0.50
N 0.27 -2.25 0.43
O 1.38 -2.06 0.85
C -0.48 -1.82 -1.84
F -0.99 -0.96 -2.71
F -1.32 -2.84 -1.72
F 0.66 -2.29 -2.36
H -0.97 2.97 2.26
H 0.80 2.93 2.06
H 0.01 1.63 2.92
H 1.74 -0.31 -0.80
H 0.39 0.67 -1.44
H -1.18 -0.85 -0.11

18
CC(=O)OC[C@H](N=O)C(F)(F)F conformer 4, 6.58 kJ/mol
C -0.32 2.93 0.98
C 0.50 1.68 1.00
O 1.60 1.56 1.46
O -0.15 0.66 0.40
C 0.57 -0.57 0.38
C -0.28 -1.59 -0.35
N 0.46 -2.90 -0.26
O 0.22 -3.47 0.78
C -0.46 -1.30 -1.83
F -1.25 -0.24 -2.03
F 0.70 -1.05 -2.43
F -1.02 -2.34 -2.44
H 0.26 3.75 1.37
H -1.21 2.78 1.59
H -0.65 3.14 -0.04
H 0.75 -0.92 1.40
H 1.54 -0.43 -0.11
H -1.25 -1.70 0.12

CC(=O)OC[C@H](N=O)C1CC1:

1: C1-C2-O4-C5 178°; C2-O4-C5-C6 -80°; O4-C5-C6-N7 -67°; C5-C6-N7-O8 125°; C5-C6-C9-C10 -88° | 0.00
2: C1-C2-O4-C5 180°; C2-O4-C5-C6 180°; O4-C5-C6-N7 -67°; C5-C6-N7-O8 133°; C5-C6-C9-C10 -91° | 2.19
3: C1-C2-O4-C5 180°; C2-O4-C5-C6 -79°; O4-C5-C6-N7 -66°; C5-C6-N7-O8 -19°; C5-C6-C9-C10 -87° | 4.64
4: C1-C2-O4-C5 -179°; C2-O4-C5-C6 104°; O4-C5-C6-N7 68°; C5-C6-N7-O8 -121°; C5-C6-C9-C10 -83° | 7.19
5: C1-C2-O4-C5 180°; C2-O4-C5-C6 178°; O4-C5-C6-N7 68°; C5-C6-N7-O8 131°; C5-C6-C9-C10 -90° | 8.52

CC(=O)OC[C@H](N=O)[Si](C)(C)C:

1: C1-C2-O4-C5 180°; C2-O4-C5-C6 -78°; O4-C5-C6-N7 -70°; C5-C6-N7-O8 -22°; C5-C6-Si9-C10 -60° | 0.00
2: C1-C2-O4-C5 178°; C2-O4-C5-C6 -174°; O4-C5-C6-N7 83°; C5-C6-N7-O8 -15°; C5-C6-Si9-C10 79° | 1.69
3: C1-C2-O4-C5 -178°; C2-O4-C5-C6 177°; O4-C5-C6-N7 -67°; C5-C6-N7-O8 -21°; C5-C6-Si9-C10 -61° | 2.45
4: C1-C2-O4-C5 179°; C2-O4-C5-C6 76°; O4-C5-C6-N7 179°; C5-C6-N7-O8 -17°; C5-C6-Si9-C10 52° | 4.33
5: C1-C2-O4-C5 -180°; C2-O4-C5-C6 -175°; O4-C5-C6-N7 -161°; C5-C6-N7-O8 -19°; C5-C6-Si9-C10 -56° | 6.46

CC(=O)OC[C@H](N=O)c1ccc(C)cc1:

1: C1-C2-O4-C5 177°; C2-O4-C5-C6 -80°; O4-C5-C6-N7 -61°; C5-C6-N7-O8 110°; C5-C6-C9-C10 67° | 0.00
2: C1-C2-O4-C5 -178°; C2-O4-C5-C6 175°; O4-C5-C6-N7 -66°; C5-C6-N7-O8 -20°; C5-C6-C9-C10 -118° | 4.57
3: C1-C2-O4-C5 180°; C2-O4-C5-C6 75°; O4-C5-C6-N7 176°; C5-C6-N7-O8 -8°; C5-C6-C9-C10 65° | 6.43
4: C1-C2-O4-C5 179°; C2-O4-C5-C6 -174°; O4-C5-C6-N7 -172°; C5-C6-N7-O8 -13°; C5-C6-C9-C10 62° | 8.99